Molecules relaxed and distorted: calculated positions (nm); atoms in the order of the SMILES, hydrogens last

# C[S@](=O)N([SiH3])C(=O)O

Relaxed:
{"atoms": ["C", "S", "O", "N", "Si", "C", "O", "O", "H", "H", "H", "H", "H", "H", "H"],
 "positions": [[0.1126, -0.1121, 0.1303], [0.0845, 0.0618, 0.0968], [0.0027, 0.109, 0.2113], [-0.0195, 0.0468, -0.035], [0.0298, 0.0776, -0.2022], [-0.1511, -0.0019, -0.0233], [-0.2115, -0.0295, -0.1238], [-0.2016, -0.0126, 0.0986], [0.0171, -0.1606, 0.1487], [0.1757, -0.1172, 0.2188], [0.1635, -0.1561, 0.0448], [0.1643, 0.1357, -0.1863], [0.0387, -0.0481, -0.2773], [-0.0619, 0.1733, -0.2646], [-0.1434, 0.0336, 0.1634]]}

370.3 kJ/mol higher:
{"atoms": ["C", "S", "O", "N", "Si", "C", "O", "O", "H", "H", "H", "H", "H", "H", "H"],
 "positions": [[0.1132, -0.1175, 0.1491], [0.087, 0.0636, 0.0993], [0.0059, 0.1142, 0.2249], [-0.0096, 0.0526, -0.0245], [0.0278, 0.0831, -0.2043], [-0.1374, -0.0197, -0.0144], [-0.2097, -0.0099, -0.1241], [-0.2145, -0.0218, 0.1082], [0.0154, -0.1465, 0.1501], [0.1828, -0.1117, 0.2103], [0.1706, -0.1649, 0.0539], [0.1659, 0.1342, -0.1709], [0.0324, -0.0515, -0.2659], [-0.0627, 0.1714, -0.2582], [-0.1377, 0.0426, 0.1716]]}

# C=C/C=C(\CN)C(=O)Br

34.3 kJ/mol higher:
{"atoms": ["C", "C", "C", "C", "C", "N", "C", "O", "Br", "H", "H", "H", "H", "H", "H", "H", "H"],
 "positions": [[-0.2275, 0.0078, -0.2065], [-0.1575, 0.0023, -0.0923], [-0.0203, -0.0264, -0.0824], [0.0637, -0.0362, 0.0163], [0.0194, -0.0129, 0.1591], [0.0652, 0.1124, 0.2179], [0.208, -0.0648, 0.0047], [0.2843, -0.0673, 0.0959], [0.279, -0.102, -0.1755], [-0.1798, -0.0105, -0.3019], [-0.3331, 0.0306, -0.2068], [-0.2076, 0.0212, 0.0016], [0.0286, -0.0448, -0.1895], [-0.0891, -0.0162, 0.1643], [0.0567, -0.0942, 0.2213], [0.1661, 0.1121, 0.2249], [0.0394, 0.1905, 0.1589]]}

Relaxed:
{"atoms": ["C", "C", "C", "C", "C", "N", "C", "O", "Br", "H", "H", "H", "H", "H", "H", "H", "H"],
 "positions": [[-0.2275, 0.0078, -0.2065], [-0.1575, 0.0023, -0.0923], [-0.0158, -0.0281, -0.0922], [0.0637, -0.0362, 0.0163], [0.0194, -0.0129, 0.1591], [0.0652, 0.1124, 0.2179], [0.208, -0.0648, 0.0047], [0.2843, -0.0673, 0.0959], [0.279, -0.102, -0.1755], [-0.1798, -0.0105, -0.3019], [-0.3331, 0.0306, -0.2068], [-0.2076, 0.0212, 0.0016], [0.0286, -0.0448, -0.1895], [-0.0891, -0.0162, 0.1643], [0.0567, -0.0942, 0.2213], [0.1661, 0.1121, 0.2249], [0.0394, 0.1905, 0.1589]]}